Tautomers (calculated, gas phase, 298.15 K, from a machine-learned potential, ±0.6 kcal/mol):

tautomer A: tautomer B, ΔH (A to B) (kcal/mol), ΔG (A to B) (kcal/mol), B at equilibrium (%)
CC#CC1=NC(=O)NC(=O)C1: CC#Cc1cc(=O)[nH]c(=O)[nH]1, -15.5, -14.8, >99
CC#Cc1cc(=O)nc(O)[nH]1: CC#Cc1cc(=O)[nH]c(=O)[nH]1, -17.3, -17.3, >99
CC#Cc1cc(=O)[nH]c(O)n1: CC#Cc1cc(=O)[nH]c(=O)[nH]1, -11.0, -11.3, >99
CC#Cc1cc(O)nc(=O)[nH]1: CC#Cc1cc(=O)[nH]c(=O)[nH]1, -11.0, -11.1, >99
C=C(O)OC(CS(C)(=O)=O)c1ccccc1: CC(=O)OC(CS(C)(=O)=O)c1ccccc1, -24.4, -25.0, >99
CS(=O)(=O)COC(O)=NCS: CS(=O)(=O)COC(=O)NCS, -19.1, -18.8, >99
COC(O)=CNS(=O)(=O)c1cccc(F)c1: COC(=O)CNS(=O)(=O)c1cccc(F)c1, -24.5, -24.3, >99
OC(=CC1CC1)c1cccc(Cl)c1: O=C(CC1CC1)c1cccc(Cl)c1, -8.4, -8.6, >99
CN(C)C(O)=C(O)CO: CN(C)C(O)C(O)C=O, -8.3, -7.6, >99
CN(C)C(O)C(O)=CO: CN(C)C(O)C(O)C=O, -5.4, -5.5, >99
CN(C)C(O)C(=O)CO: CN(C)C(O)C(O)C=O, 3.5, 3.2, <1
CN(C)C(=O)C(O)CO: CN(C)C(O)C(O)C=O, 17.0, 17.5, <1
CC(=O)CC=C(O)OC(C)CC(C)(C)C: CC(=O)CCC(=O)OC(C)CC(C)(C)C, -27.1, -26.3, >99
C=C(O)CCC(=O)OC(C)CC(C)(C)C: CC(=O)CCC(=O)OC(C)CC(C)(C)C, -13.8, -14.2, >99
CC(O)=CCC(=O)OC(C)CC(C)(C)C: CC(=O)CCC(=O)OC(C)CC(C)(C)C, -10.7, -11.4, >99
CC(O)=CC=C(O)OC(C)CC(C)(C)C: CC(=O)CCC(=O)OC(C)CC(C)(C)C, -33.3, -33.8, >99
O=C(C=C(O)c1ccc(Cl)cc1)C1CC1: O=C(CC(=O)C1CC1)c1ccc(Cl)cc1, 3.1, 2.3, 2
OC(=CC(O)=C1CC1)c1ccc(Cl)cc1: O=C(CC(=O)C1CC1)c1ccc(Cl)cc1, -26.6, -26.4, >99
O=C(C=C(O)C1CC1)c1ccc(Cl)cc1: O=C(CC(=O)C1CC1)c1ccc(Cl)cc1, 2.4, 1.5, 7
O=C(CC(O)=C1CC1)c1ccc(Cl)cc1: O=C(CC(=O)C1CC1)c1ccc(Cl)cc1, -23.5, -23.6, >99
C=C(O)Oc1cccc(-c2ccc(OC)cc2)c1: COc1ccc(-c2cccc(OC(C)=O)c2)cc1, -24.4, -25.0, >99
C=CCC=C(O)Oc1ccccc1: C=CCCC(=O)Oc1ccccc1, -24.1, -24.0, >99
OCc1cccc(C(O)=NCc2ccccc2)c1: O=C(NCc1ccccc1)c1cccc(CO)c1, -13.5, -13.6, >99
OC1=C(Cc2ccccc2)CN1: O=C1NCC1Cc1ccccc1, -30.2, -30.0, >99
OC1=NCC1Cc1ccccc1: O=C1NCC1Cc1ccccc1, -16.6, -16.8, >99